# Electron affinities of radicals (computed, isolated molecules, 298.15 K, ±2 kJ/mol)

radical: anion | electron affinity (kJ/mol)
C1COC2=C(C1)[N]N=N2: C1COc2nn[n-]c2C1 | 274.3